Calculated conformers of CSc1ccc(C(C)C)s1 (gas phase, atoms numbered as in the SMILES, hydrogens last, ±0.1 kcal/mol):

conformer: shape | relative energy (kcal/mol)
1: C1-S2-C3-C4 96°; C5-C6-C7-C8 115° | 0.00
2: C1-S2-C3-C4 103°; C5-C6-C7-C8 127° | 0.01
3: C1-S2-C3-C4 99°; C5-C6-C7-C8 -68° | 0.61